# Tautomers, calculated (isolated molecules, 298.15 K, ±0.3 to 0.7 kcal/mol)

{"tautomer_a": "C=CC(Cc1ccccc1)NC=COC(C)=O", "tautomer_b": "C=CC(Cc1ccccc1)NC=COC(=C)O", "delta_h_a_to_b_kcal_per_mol": 28.5, "delta_g_a_to_b_kcal_per_mol": 28.7, "b_at_equilibrium": "<1"}
{"tautomer_a": "c1cc2c([nH]1)NCNC2", "tautomer_b": "C1=CC2CNCNC2=N1", "delta_h_a_to_b_kcal_per_mol": 5.9, "delta_g_a_to_b_kcal_per_mol": 6.0, "b_at_equilibrium": "<1"}
{"tautomer_a": "c1cc2c([nH]1)NCNC2", "tautomer_b": "C1=CC2CNCN=C2N1", "delta_h_a_to_b_kcal_per_mol": 7.2, "delta_g_a_to_b_kcal_per_mol": 6.7, "b_at_equilibrium": "<1"}
{"tautomer_a": "N#CCCC(N)=O", "tautomer_b": "N#CCC=C(N)O", "delta_h_a_to_b_kcal_per_mol": 23.7, "delta_g_a_to_b_kcal_per_mol": 24.7, "b_at_equilibrium": "<1"}
{"tautomer_a": "N#CCCC(N)=O", "tautomer_b": "N#CCCC(=N)O", "delta_h_a_to_b_kcal_per_mol": 12.8, "delta_g_a_to_b_kcal_per_mol": 13.7, "b_at_equilibrium": "<1"}
{"tautomer_a": "CC(=O)CS(=O)(=O)NCO", "tautomer_b": "C=C(O)CS(=O)(=O)NCO", "delta_h_a_to_b_kcal_per_mol": 10.1, "delta_g_a_to_b_kcal_per_mol": 10.7, "b_at_equilibrium": "<1"}
{"tautomer_a": "CC(=O)CS(=O)(=O)NCO", "tautomer_b": "CC(O)=CS(=O)(=O)NCO", "delta_h_a_to_b_kcal_per_mol": 5.4, "delta_g_a_to_b_kcal_per_mol": 5.4, "b_at_equilibrium": "<1"}